## Conformers of c1c[nH]c(COc2ccc3cccnc3c2)c1, calculated (isolated molecules, atoms numbered as in the SMILES, hydrogens last, ±0.4 kJ/mol)

| conformer | shape | relative energy (kJ/mol) |
| --- | --- | --- |
| 1 | N3-C4-C5-O6 -38°; C4-C5-O6-C7 -74°; C5-O6-C7-C8 -177° | 0.0 |
| 2 | N3-C4-C5-O6 55°; C4-C5-O6-C7 -179°; C5-O6-C7-C8 178° | 0.1 |
| 3 | N3-C4-C5-O6 -71°; C4-C5-O6-C7 81°; C5-O6-C7-C8 -171° | 2.1 |